## Enthalpies of isomers (computed, isolated molecules, 298.15 K)

### C12H17F3N2O (±0.012 eV)

| isomer | enthalpy above the lowest of these (eV) |
| --- | --- |
| C[C@H]1C[C@H]2[C@@H]1N([C@@H](C)C(F)(F)F)[C@H](C)O[C@@H]2C#N | 0.000 |
| C[C@H]1C[C@@H]2[C@H]1N([C@H](C)C(F)(F)F)[C@@H](C)O[C@H]2C#N | 0.224 |
| C[C@H]1C[C@H]2[C@H]1N([C@H](C)C(F)(F)F)[C@@H](C)O[C@@H]2C#N | 0.483 |
| C[C@H]1C[C@H]2[C@H]1N([C@@H](C)C(F)(F)F)[C@@H](C)O[C@H]2C#N | 0.563 |

### C8H17NO2S2 (±0.01 eV)

| isomer | enthalpy above the lowest of these (eV) |
| --- | --- |
| CS[C@H]1CCC[C@@H](S(N)(=O)=O)CC1 | 0.000 |
| CS[C@H]1CCC[C@H](S(N)(=O)=O)CC1 | 0.011 |

### C6H13O3P (±0.02 eV)

| isomer | enthalpy above the lowest of these (eV) |
| --- | --- |
| COC(=O)CCP(C)(C)=O | 0.000 |
| C=CCCP(=O)(OC)OC | 0.014 |
| COP(=O)(CC1CC1)OC | 0.254 |
| CP(C)[C@H](CO)CC(=O)O | 1.271 |
| C=C(C)COP(OC)OC | 1.306 |
| C=CCCOP(OC)OC | 1.412 |
| CCOC(=O)OCP(C)C | 1.464 |
| CP(C)COCCC(=O)O | 1.665 |
| COP(OC)OCC1CC1 | 1.678 |
| CO[C@H](CP(C)C)C(=O)O | 1.715 |
| CC(=O)OCOCP(C)C | 1.865 |
| CP(C)COCOCC=O | 3.010 |

### C5H6FNO2 (±0.008 eV)

| isomer | enthalpy above the lowest of these (eV) |
| --- | --- |
| COC(=O)/C=C/C=N/F | 0.000 |
| COC(=O)/C=C\C=N\F | 0.028 |
| COC(=O)/C=C/C=N\F | 0.036 |
| COC(=O)/C=C\C=N/F | 0.067 |

### C16H16O (±0.012 eV)

| isomer | enthalpy above the lowest of these (eV) |
| --- | --- |
| CC#C[C@@H]1C=C[C@H](c2ccc(OC)cc2)C=C1 | 0.000 |
| CC#C[C@@H]1C=C[C@@H](c2ccc(OC)cc2)C=C1 | 0.013 |

### C7H13NO2 (±0.02 eV)

| isomer | enthalpy above the lowest of these (eV) |
| --- | --- |
| NC(=O)[C@H]1CC[C@@H](CO)C1 | 0.000 |
| CC[C@H]1C[C@@H](CN)OC1=O | 0.179 |
| CC(C)(C)C(O)(O)CC#N | 0.396 |
| CCN(C)C(=O)CC(C)=O | 0.408 |
| CN(C)C/C=C\CC(=O)O | 1.007 |

### C9H10O2S (±0.01 eV)

| isomer | enthalpy above the lowest of these (eV) |
| --- | --- |
| C=CO[C@H](S)/C=C/c1ccco1 | 0.000 |
| C=CO[C@H](S)/C=C\c1ccco1 | 0.037 |

### C5H6N4O2 (±0.02 eV)

| isomer | enthalpy above the lowest of these (eV) |
| --- | --- |
| CC(=O)c1cn(C(N)=O)nn1 | 0.000 |
| CC(=O)c1cnn(C(N)=O)n1 | 0.004 |
| NC(=O)COc1cnncn1 | 0.674 |
| C=Cc1nnnn1C(=O)OC | 1.655 |
| O/N=C/[C@H](O)c1ccnnn1 | 3.531 |